## Bond dissociation enthalpy by substituent (calculated, gas phase, 298.15 K, ±0.02 eV)

| substituent | molecule | product | bond dissociation enthalpy (eV) |
| --- | --- | --- | --- |
| tert-butyl | CC(C)(C)c1ccc2ccc(F)cc2n1 | CC(C)(C)c1[c]cc2ccc(F)cc2n1 + [H] | 4.851 |
| vinyl | C=Cc1ccc2ccc(F)cc2n1 | C=Cc1[c]cc2ccc(F)cc2n1 + [H] | 4.873 |
| isopropyl | CC(C)c1ccc2ccc(F)cc2n1 | CC(C)c1[c]cc2ccc(F)cc2n1 + [H] | 4.892 |
| amino | Nc1ccc2ccc(F)cc2n1 | Nc1[c]cc2ccc(F)cc2n1 + [H] | 4.899 |
| hydroxymethyl | OCc1ccc2ccc(F)cc2n1 | OCc1[c]cc2ccc(F)cc2n1 + [H] | 4.931 |
| mercapto | Fc1ccc2ccc(S)nc2c1 | Fc1ccc2c[c]c(S)nc2c1 + [H] | 4.939 |
| acetoxy | CC(=O)Oc1ccc2ccc(F)cc2n1 | CC(=O)Oc1[c]cc2ccc(F)cc2n1 + [H] | 4.961 |
| trifluoromethyl | Fc1ccc2ccc(C(F)(F)F)nc2c1 | Fc1ccc2c[c]c(C(F)(F)F)nc2c1 + [H] | 4.978 |
| chloro | Fc1ccc2ccc(Cl)nc2c1 | Fc1ccc2c[c]c(Cl)nc2c1 + [H] | 4.982 |
| hydroxy | Oc1ccc2ccc(F)cc2n1 | Oc1[c]cc2ccc(F)cc2n1 + [H] | 4.989 |
| carbamoyl | NC(=O)c1ccc2ccc(F)cc2n1 | NC(=O)c1[c]cc2ccc(F)cc2n1 + [H] | 5.029 |
| methylsulfonyl | CS(=O)(=O)c1ccc2ccc(F)cc2n1 | CS(=O)(=O)c1[c]cc2ccc(F)cc2n1 + [H] | 5.034 |

| substituent | molecule | product | bond dissociation enthalpy (eV) |
| --- | --- | --- | --- |
| H | O=C(O)c1ccc[nH]1 | O=C(O)c1c[c]c[nH]1 + [H] | 5.138 |
| carbamoyl | NC(=O)c1ccc(C(=O)O)[nH]1 | NC(=O)c1[c]cc(C(=O)O)[nH]1 + [H] | 5.157 |
| tert-butyl | CC(C)(C)c1ccc(C(=O)O)[nH]1 | CC(C)(C)c1[c]cc(C(=O)O)[nH]1 + [H] | 5.167 |
| aminomethyl | NCc1ccc(C(=O)O)[nH]1 | NCc1[c]cc(C(=O)O)[nH]1 + [H] | 5.182 |
| benzyl | O=C(O)c1ccc(Cc2ccccc2)[nH]1 | O=C(O)c1c[c]c(Cc2ccccc2)[nH]1 + [H] | 5.185 |
| hydroxymethyl | O=C(O)c1ccc(CO)[nH]1 | O=C(O)c1c[c]c(CO)[nH]1 + [H] | 5.188 |
| 2-thienyl | O=C(O)c1ccc(-c2cccs2)[nH]1 | O=C(O)c1c[c]c(-c2cccs2)[nH]1 + [H] | 5.194 |
| chloromethyl | O=C(O)c1ccc(CCl)[nH]1 | O=C(O)c1c[c]c(CCl)[nH]1 + [H] | 5.197 |
| acetamido | CC(=O)Nc1ccc(C(=O)O)[nH]1 | CC(=O)Nc1[c]cc(C(=O)O)[nH]1 + [H] | 5.209 |
| methoxycarbonyl | COC(=O)c1ccc(C(=O)O)[nH]1 | COC(=O)c1[c]cc(C(=O)O)[nH]1 + [H] | 5.223 |
| trifluoromethyl | O=C(O)c1ccc(C(F)(F)F)[nH]1 | O=C(O)c1c[c]c(C(F)(F)F)[nH]1 + [H] | 5.233 |
| bromo | O=C(O)c1ccc(Br)[nH]1 | O=C(O)c1c[c]c(Br)[nH]1 + [H] | 5.241 |